**Computed bond strengths (gas phase, 298.15 K, machine-learned potential, ±0.02 eV)**

N#CCC(=O)CC(O)Cl

bond: radicals formed, bond dissociation enthalpy (eV)
- C-C: [C]#N + [CH2]C(=O)CC(O)Cl, 4.822
- C-C: [CH2]C#N + O=[C]CC(O)Cl, 3.305
- C-C: N#CC[C]=O + [CH2]C(O)Cl, 3.775
- C-C: [CH2]C(=O)CC#N + O[CH]Cl, 3.564
- C-O: N#CCC(=O)C[CH]Cl + [OH], 4.204
- C-Cl: N#CCC(=O)C[CH]O + [Cl], 3.606
- C-H: N#C[CH]C(=O)CC(O)Cl + [H], 3.947
- C-H: N#CCC(=O)[CH]C(O)Cl + [H], 4.042
- C-H: N#CCC(=O)C[C](O)Cl + [H], 4.181
- O-H: N#CCC(=O)CC([O])Cl + [H], 4.700

N#CCC(O)CC(=O)CC(F)F

- C-C: [C]#N + [CH2]C(O)CC(=O)CC(F)F, 5.300
- C-C: [CH2]C#N + O=C(C[CH]O)CC(F)F, 3.597
- C-O: N#CC[CH]CC(=O)CC(F)F + [OH], 4.280
- C-C: N#CC[CH]O + [CH2]C(=O)CC(F)F, 3.654
- C-C: [CH2]C(O)CC#N + O=[C]CC(F)F, 3.828
- C-C: N#CCC(O)C[C]=O + [CH2]C(F)F, 3.748
- C-C: [CH2]C(=O)CC(O)CC#N + F[CH]F, 3.842
- C-F: N#CCC(O)CC(=O)C[CH]F + [F], 5.227
- C-H: N#C[CH]C(O)CC(=O)CC(F)F + [H], 4.104
- C-H: N#CC[C](O)CC(=O)CC(F)F + [H], 4.096
- O-H: N#CCC([O])CC(=O)CC(F)F + [H], 4.728
- C-H: N#CCC(O)[CH]C(=O)CC(F)F + [H], 4.107
- C-H: N#CCC(O)CC(=O)[CH]C(F)F + [H], 4.180
- C-H: N#CCC(O)CC(=O)C[C](F)F + [H], 4.451